Isomers (computed, gas phase, 298.15 K)

C14H16N6O (±4 kJ/mol):

isomer: enthalpy above the lowest of these (kJ/mol)
- O=C(c1ccnc2cncnc12)N1CN[C@H]2NCC[C@H]2C1: 0
- O=C(N[C@H]1CCC[C@@H]1Cc1ccncn1)c1cnncn1: 53
- Cc1cc2c(c(C(=O)Nc3cnnnc3NN)c1)CCC2: 161
- CN(C)[C@](N)(Cc1ccc2oncc2c1)c1ccnnn1: 329
- CC(C)c1cnc(C#CC2(N(C)c3nnon3)CC2)cn1: 510

C13H21F2N (±1.1 kJ/mol):

- FC(F)[C@H]1C[C@@H]2CCCN[C@]23CCCC[C@H]13: 0
- FC(F)[C@H]1C[C@H]2CCCN[C@@]23CCCC[C@@H]13: 15
- FC(F)[C@H]1C[C@H]2CCCN[C@@]23CCCC[C@H]13: 83
- FC(F)[C@H]1C[C@@H]2CCCN[C@]23CCCC[C@@H]13: 87

C8H7F3N2S (±3 kJ/mol):

- NC(=S)Nc1ccc(C(F)(F)F)cc1: 0
- FC(F)(F)[C@H]1CSCc2ncncc21: 40
- Fc1ccc(NC(=S)NC(F)F)cc1: 58

C8H13NO3S (±1 kJ/mol):

- C=C[C@H](NC(C)=O)O/C=C/[S@@](C)=O: 0
- C=C[C@H](NC(C)=O)O/C=C\[S@](C)=O: 1
- C=C[C@H](NC(C)=O)O/C=C\[S@@](C)=O: 1
- C=C[C@H](NC(C)=O)O/C=C/[S@](C)=O: 2

C6H10O3S (±0.8 kJ/mol):

- C#C[C@](O)(C[S@@](C)=O)OC: 0
- C#C[C@](O)(C[S@](C)=O)OC: 2

C12H13NO (±3 kJ/mol):

- C=CN1C[C@H](c2ccccc2)CC1=O: 0
- N#C[C@H](CC=O)CCc1ccccc1: 40
- C=C/C=C(\N)C(=O)c1ccc(C)cc1: 63
- NCc1cocc1Cc1ccccc1: 70
- C=C[C@H]1CC[C@H](c2ccncc2)C1=O: 73
- CC/C=C/[C@H](O)c1ccc(C#N)cc1: 76
- Nc1ccc([C@@H]2C=C[C@@H](O)C=C2)cc1: 81
- CC#CCC(=O)NCc1ccccc1: 107
- C=CC[C@H](C#N)COc1ccccc1: 121
- Cc1ccc([C@H]2[C@@H]3[C@@H](C(N)=O)[C@H]23)cc1: 132
- C#CCN(C)C(=O)Cc1ccccc1: 163
- C=C[C@H](N/C=C\C#CC)c1ccco1: 331

C6H7NS (±0.8 kJ/mol):

- C=CCS/C=C\C#N: 0
- C=CCS/C=C/C#N: 1

C14H15F3N2 (±1.2 kJ/mol):

- C=Cc1cc(C)ccc1/N=N/[C@H]1CC[C@@H]1C(F)(F)F: 0
- C=Cc1cc(C)ccc1/N=N/[C@H]1CC[C@H]1C(F)(F)F: 11